Relaxed molecules, computed positions (Å). Atoms in no particular order

C1: at (-1.42, 0.60, -1.49)
C2: at (-1.12, 1.84, -2.04)
H3: at (1.68, 0.98, -3.74)
H4: at (-0.08, 4.02, -2.97)
N5: at (0.28, 3.22, -3.46)
C6: at (-0.90, -1.85, -1.09)
C7: at (-0.01, -2.01, 0.12)
H8: at (-2.29, 0.50, -0.85)
C9: at (0.12, 0.18, 2.93)
H10: at (0.76, -2.27, 4.10)
H11: at (0.66, 0.25, 3.88)
H12: at (-1.76, 2.69, -1.85)
C13: at (0.41, -1.17, 2.30)
C14: at (0.81, 0.88, -3.11)
H15: at (-1.94, -1.90, -0.77)
H16: at (0.06, 1.26, 1.06)
C17: at (0.50, 1.34, 2.05)
C18: at (-0.62, -0.51, -1.74)
H19: at (-0.95, 0.24, 3.15)
H20: at (-0.92, -2.30, 3.55)
H21: at (1.45, -1.21, 1.96)
O22: at (0.98, -2.70, 0.17)
H23: at (0.31, -3.27, 2.72)
H24: at (1.15, -1.20, -2.75)
F25: at (1.88, 1.36, 1.89)
H26: at (-0.68, -2.67, -1.77)
C27: at (0.01, 1.99, -2.86)
C28: at (0.50, -0.35, -2.55)
C29: at (0.12, -2.33, 3.22)
H30: at (0.21, 2.29, 2.50)
O31: at (-0.44, -1.24, 1.14)
H32: at (1.25, 3.35, -3.70)

SMILES: C[C@H](CCF)OC(=O)Cc1ccc(N)cc1

H1: at (-1.28, 1.40, 1.83)
S2: at (-0.23, 2.48, -0.02)
H3: at (1.71, -2.86, -0.57)
H4: at (-1.81, -0.77, -2.25)
H5: at (-0.55, -2.54, -1.56)
C6: at (1.23, -1.89, -0.55)
C7: at (-0.98, -0.71, -0.57)
H8: at (-2.23, 1.29, 0.31)
H9: at (1.88, 3.19, 0.78)
F10: at (1.69, -1.17, -1.64)
H11: at (0.84, 2.72, 2.13)
O12: at (-0.72, -0.10, 0.61)
H13: at (-0.60, -2.64, 0.21)
C14: at (-0.28, -2.03, -0.64)
C15: at (1.16, 2.45, 1.13)
C16: at (-1.24, 1.23, 0.76)
H17: at (1.52, -1.35, 0.35)
H18: at (1.63, 1.47, 1.14)
N19: at (-1.74, -0.17, -1.44)

SMILES: CSCOC(=N)CCF

C1: at (-0.71, -1.19, -1.54)
F2: at (-0.12, 1.15, 2.84)
H3: at (1.71, 1.65, 2.16)
H4: at (-0.88, -1.92, -0.74)
N5: at (-0.54, 0.45, 0.35)
H6: at (-0.53, 0.93, -1.69)
O7: at (0.58, -1.34, -2.10)
H8: at (1.20, -0.94, -1.48)
C9: at (-0.99, 0.21, -1.02)
O10: at (1.69, 0.11, -0.01)
H11: at (-2.07, 0.38, -1.01)
H12: at (1.50, -0.04, 2.66)
C13: at (0.75, 0.42, 0.72)
C14: at (1.03, 0.80, 2.15)
H15: at (-1.41, -1.41, -2.34)
H16: at (-1.20, 0.74, 1.05)

SMILES: O=C(CF)NCCO

H1: at (-3.19, -2.26, -2.26)
H2: at (0.27, -2.49, 0.26)
H3: at (-1.44, 0.43, -1.11)
C4: at (0.98, 1.02, 1.80)
O5: at (-2.91, -1.43, -1.84)
H6: at (1.07, 3.87, 0.15)
C7: at (1.22, 2.44, 1.85)
O8: at (-1.17, -2.74, -1.33)
N9: at (1.66, -0.72, -2.42)
H10: at (-1.77, -0.39, 0.42)
C11: at (-1.73, -1.67, -1.26)
H12: at (1.50, 3.02, 2.71)
C13: at (0.66, 0.75, 0.52)
C14: at (1.05, -0.62, -1.45)
O15: at (0.67, 1.88, -0.24)
N16: at (0.53, -1.63, 0.73)
H17: at (1.03, 0.31, 2.61)
C18: at (1.01, 2.90, 0.60)
C19: at (-1.22, -0.46, -0.52)
C20: at (0.27, -0.52, -0.18)
H21: at (1.51, -1.67, 0.95)

SMILES: N#C[C@](N)(CC(=O)O)c1ccco1

H1: at (1.94, 1.70, 2.56)
H2: at (-1.55, -2.54, -0.37)
C3: at (0.89, 0.96, 0.77)
C4: at (-1.27, 2.01, 0.03)
H5: at (1.74, -2.72, -1.58)
H6: at (-0.02, -3.40, -0.14)
H7: at (1.77, -1.02, -2.30)
O8: at (-0.01, 1.43, 2.95)
C9: at (0.94, 1.40, 2.20)
C10: at (0.18, -1.43, -0.98)
H11: at (1.41, 1.70, 0.16)
C12: at (-0.51, -2.43, -0.09)
H13: at (-1.06, 0.11, 0.97)
H14: at (-2.28, 1.83, -0.32)
H15: at (-0.76, 2.63, -0.71)
H16: at (1.50, 0.05, 0.70)
C17: at (1.29, -1.74, -1.65)
H18: at (-0.49, -2.09, 0.95)
H19: at (-1.33, 2.57, 0.97)
H20: at (-1.48, -0.19, -1.46)
H21: at (0.08, 0.52, -1.83)
C22: at (-0.51, 0.70, 0.23)
C23: at (-0.46, -0.07, -1.09)

SMILES: C=C(C)C[C@H](C)CC=O

H1: at (2.40, 0.86, -2.74)
H2: at (-1.38, -1.07, -0.77)
C3: at (-3.28, 0.53, 0.17)
C4: at (-1.05, -0.48, 0.07)
H5: at (1.01, -0.25, -2.81)
H6: at (-5.39, 0.71, -0.63)
H7: at (1.68, 0.10, 1.99)
O8: at (3.24, 0.11, -0.14)
H9: at (0.71, -2.20, -0.83)
C10: at (1.21, -1.54, -0.13)
C11: at (-4.40, 0.62, -0.26)
C12: at (-0.22, 1.06, 2.23)
C13: at (-1.94, 0.41, 0.67)
O14: at (3.18, -1.71, -1.82)
H15: at (-2.22, 1.87, 2.22)
C16: at (0.67, 0.18, 1.63)
H17: at (0.10, 1.66, 3.07)
C18: at (1.63, 0.35, -2.16)
S19: at (2.50, -0.71, -1.05)
H20: at (1.04, 1.06, -1.59)
C21: at (-1.52, 1.18, 1.76)
H22: at (1.77, -2.15, 0.58)
C23: at (0.26, -0.60, 0.55)

SMILES: C#Cc1cccc(CS(C)(=O)=O)c1

C1: at (-0.56, -0.36, 0.30)
H2: at (-0.86, 1.24, -1.12)
C3: at (-1.26, 0.46, -0.49)
H4: at (-4.99, -0.10, -1.47)
H5: at (4.85, -2.53, 1.92)
O6: at (-2.78, 2.04, -2.01)
C7: at (1.70, 0.71, -0.03)
O8: at (-2.63, 0.34, -0.52)
H9: at (0.90, -2.24, 1.44)
H10: at (3.68, 1.47, -0.23)
C11: at (-3.31, 1.20, -1.33)
H12: at (4.75, -0.45, 0.88)
C13: at (3.07, 0.65, 0.13)
S14: at (3.56, -2.89, 2.05)
H15: at (-1.11, -1.10, 0.86)
H16: at (-5.11, 1.12, -0.21)
H17: at (-5.31, 1.60, -1.92)
C18: at (3.68, -0.43, 0.76)
H19: at (1.25, 1.57, -0.50)
C20: at (2.89, -1.47, 1.23)
C21: at (-4.78, 0.94, -1.23)
C22: at (0.89, -0.34, 0.44)
C23: at (1.51, -1.42, 1.07)

SMILES: CC(=O)O/C=C/c1cccc(S)c1

N1: at (3.34, 2.67, 1.40)
N2: at (-5.68, 1.19, 1.22)
C3: at (1.77, -0.03, -0.53)
C4: at (-0.95, 0.24, 1.02)
H5: at (4.86, -0.15, 1.04)
H6: at (-3.97, -0.57, -1.24)
C7: at (-3.30, 0.38, 0.56)
C8: at (-2.21, 0.68, 1.38)
C9: at (-4.62, 0.83, 0.92)
H10: at (1.83, -1.35, -2.32)
C11: at (3.61, 1.59, 1.09)
C12: at (3.91, 0.25, 0.70)
C13: at (-3.12, -0.35, -0.61)
C14: at (1.23, -0.62, -1.82)
C15: at (0.60, -0.99, -0.51)
H16: at (0.68, 0.05, -2.46)
C17: at (-1.85, -0.78, -0.96)
H18: at (-2.36, 1.26, 2.28)
H19: at (-1.70, -1.34, -1.87)
C20: at (-0.75, -0.49, -0.15)
H21: at (-0.10, 0.48, 1.65)
H22: at (0.84, -1.99, -0.15)
C23: at (3.07, -0.48, -0.04)
H24: at (3.36, -1.50, -0.28)
H25: at (1.53, 1.01, -0.34)

SMILES: N#C/C=C\[C@H]1C[C@@H]1c1ccc(C#N)cc1